# Calculated enthalpies of homolysis (gas phase, 298.15 K, from a machine-learned potential, ±3 kJ/mol)

## O=Cc1cc[nH]c1Cl

bond	radicals formed	enthalpy of homolysis (kJ/mol)
C-H	O=[C]c1cc[nH]c1Cl + [H] (hydrogen atom)	378.8
N-H	O=CC1=C(Cl)[N]C=C1 + [H] (hydrogen atom)	388.5
C-Cl	O=Cc1[c][nH]cc1 + [Cl] (chlorine atom)	423.6
C-C	[CH]=O (formyl radical) + Clc1[c]cc[nH]1	451.7
C-H	O=Cc1c[c][nH]c1Cl + [H] (hydrogen atom)	503.3
C-H	O=Cc1[c]c[nH]c1Cl + [H] (hydrogen atom)	507.0

## O=Cc1ccc(Oc2nnc(C(=O)Nc3cccnc3)s2)cc1

bond	radicals formed	enthalpy of homolysis (kJ/mol)
C-O	O=Cc1cc[c]cc1 + [O]c1nnc(C(=O)Nc2cccnc2)s1	321.6
C-O	[O]c1ccc(C=O)cc1 + O=C(Nc1cccnc1)c1nn[c]s1	345.0
C-N	O=[C]c1nnc(Oc2ccc(C=O)cc2)s1 + [NH]c1cccnc1	376.3
C-H	O=[C]c1ccc(Oc2nnc(C(=O)Nc3cccnc3)s2)cc1 + [H] (hydrogen atom)	381.3
C-C	[CH]=O (formyl radical) + O=C(Nc1cccnc1)c1nnc(Oc2cc[c]cc2)s1	415.9
N-H	O=Cc1ccc(Oc2nnc(C(=O)[N]c3cccnc3)s2)cc1 + [H] (hydrogen atom)	434.2
C-C	O=Cc1ccc(Oc2nn[c]s2)cc1 + O=[C]Nc1cccnc1	440.1
C-H	O=Cc1ccc(Oc2nnc(C(=O)Nc3[c]nccc3)s2)cc1 + [H] (hydrogen atom)	445.2
C-H	O=Cc1ccc(Oc2nnc(C(=O)Nc3cc[c]nc3)s2)cc1 + [H] (hydrogen atom)	454.4
C-H	O=Cc1ccc(Oc2nnc(C(=O)Nc3c[c]cnc3)s2)cc1 + [H] (hydrogen atom)	473.6
C-H	O=Cc1ccc(Oc2nnc(C(=O)Nc3[c]ccnc3)s2)cc1 + [H] (hydrogen atom)	474.4
C-H	O=Cc1c[c]c(Oc2nnc(C(=O)Nc3cccnc3)s2)cc1 + [H] (hydrogen atom)	474.9
C-H	O=Cc1[c]cc(Oc2nnc(C(=O)Nc3cccnc3)s2)cc1 + [H] (hydrogen atom)	475.7
C-N	[NH]C(=O)c1nnc(Oc2ccc(C=O)cc2)s1 + [c]1cccnc1	482.6

## O=Cc1cccc(CCCc2[nH]nc3c2OC(O)NCC3)c1

bond	radicals formed	enthalpy of homolysis (kJ/mol)
C-C	[CH2]Cc1cccc(C=O)c1 + [CH2]c1[nH]nc2c1OC(O)NCC2	327.0
C-C	[CH2]c1cccc(C=O)c1 + [CH2]Cc1[nH]nc2c1OC(O)NCC2	329.2
C-H	O=Cc1cccc(CC[CH]c2[nH]nc3c2OC(O)NCC3)c1 + [H] (hydrogen atom)	361.5
C-H	O=Cc1cccc([CH]CCc2[nH]nc3c2OC(O)NCC3)c1 + [H] (hydrogen atom)	369.9
C-H	O=Cc1cccc(CCCc2[nH]nc3c2OC(O)NC[CH]3)c1 + [H] (hydrogen atom)	372.2
C-H	O=[C]c1cccc(CCCc2[nH]nc3c2OC(O)NCC3)c1 + [H] (hydrogen atom)	379.6
N-H	O=Cc1cccc(CCCC2=C3OC(O)NCCC3=N[N]2)c1 + [H] (hydrogen atom)	390.6
C-H	O=Cc1cccc(CCCc2[nH]nc3c2OC(O)N[CH]C3)c1 + [H] (hydrogen atom)	393.6
C-H	O=Cc1cccc(CCCc2[nH]nc3c2O[C](O)NCC3)c1 + [H] (hydrogen atom)	397.0
C-H	O=Cc1cccc(C[CH]Cc2[nH]nc3c2OC(O)NCC3)c1 + [H] (hydrogen atom)	405.6
N-H	O=Cc1cccc(CCCc2[nH]nc3c2OC(O)[N]CC3)c1 + [H] (hydrogen atom)	407.5
C-C	[CH]=O (formyl radical) + OC1NCCc2n[nH]c(CCCc3c[c]ccc3)c2O1	413.9
C-O	O=Cc1cccc(CCCc2[nH]nc3c2O[CH]NCC3)c1 + [OH] (hydroxyl radical)	415.0
C-C	O=Cc1c[c]ccc1 + [CH2]CCc1[nH]nc2c1OC(O)NCC2	436.2
O-H	[O]C1NCCc2n[nH]c(CCCc3cccc(C=O)c3)c2O1 + [H] (hydrogen atom)	445.9
C-H	O=Cc1c[c]cc(CCCc2[nH]nc3c2OC(O)NCC3)c1 + [H] (hydrogen atom)	460.7
C-H	O=Cc1cc[c]c(CCCc2[nH]nc3c2OC(O)NCC3)c1 + [H] (hydrogen atom)	461.7
C-H	O=Cc1[c]ccc(CCCc2[nH]nc3c2OC(O)NCC3)c1 + [H] (hydrogen atom)	461.9
C-H	O=Cc1[c]c(CCCc2[nH]nc3c2OC(O)NCC3)ccc1 + [H] (hydrogen atom)	467.4
C-C	[CH2]CCc1cccc(C=O)c1 + OC1NCCc2n[nH][c]c2O1	475.4

## O=Cc1cccc(CNC2CCCc3nnccc32)c1

bond	radicals formed	enthalpy of homolysis (kJ/mol)
C-N	[NH]Cc1cccc(C=O)c1 + [CH]1CCCc2nnccc21	292.2
C-N	[CH2]c1cccc(C=O)c1 + [NH]C1CCCc2nnccc21	298.8
C-H	O=Cc1cccc(CN[C]2CCCc3nnccc32)c1 + [H] (hydrogen atom)	324.3
C-H	O=Cc1cccc([CH]NC2CCCc3nnccc32)c1 + [H] (hydrogen atom)	338.6
C-H	O=Cc1cccc(CNC2CC[CH]c3nnccc32)c1 + [H] (hydrogen atom)	367.2
C-H	O=[C]c1cccc(CNC2CCCc3nnccc32)c1 + [H] (hydrogen atom)	380.5
C-C	O=Cc1c[c]ccc1 + [CH2]NC1CCCc2nnccc21	400.0
N-H	O=Cc1cccc(C[N]C2CCCc3nnccc32)c1 + [H] (hydrogen atom)	400.4
C-H	O=Cc1cccc(CNC2[CH]CCc3nnccc32)c1 + [H] (hydrogen atom)	411.5
C-H	O=Cc1cccc(CNC2C[CH]Cc3nnccc32)c1 + [H] (hydrogen atom)	411.7
C-C	[CH]=O (formyl radical) + [c]1cccc(CNC2CCCc3nnccc32)c1	413.6
C-H	O=Cc1cccc(CNC2CCCc3nn[c]cc32)c1 + [H] (hydrogen atom)	454.2
C-H	O=Cc1cccc(CNC2CCCc3nnc[c]c32)c1 + [H] (hydrogen atom)	468.2
C-H	O=Cc1cc[c]c(CNC2CCCc3nnccc32)c1 + [H] (hydrogen atom)	472.0
C-H	O=Cc1c[c]cc(CNC2CCCc3nnccc32)c1 + [H] (hydrogen atom)	472.6
C-H	O=Cc1[c]c(CNC2CCCc3nnccc32)ccc1 + [H] (hydrogen atom)	475.4
C-H	O=Cc1[c]ccc(CNC2CCCc3nnccc32)c1 + [H] (hydrogen atom)	475.5

## O=Cc1ccccc1C(CB(O)O)C1CCCSC1

bond	radicals formed	enthalpy of homolysis (kJ/mol)
C-C	O=Cc1ccccc1[CH]C1CCCSC1 + [CH2]B(O)O	278.6
C-C	O=Cc1ccccc1[CH]CB(O)O + [CH]1CCCSC1	307.7
C-H	O=[C]c1ccccc1C(CB(O)O)C1CCCSC1 + [H] (hydrogen atom)	369.5
C-H	O=Cc1ccccc1[C](CB(O)O)C1CCCSC1 + [H] (hydrogen atom)	371.2
C-H	O=Cc1ccccc1C([CH]B(O)O)C1CCCSC1 + [H] (hydrogen atom)	382.7
C-H	O=Cc1ccccc1C(CB(O)O)C1CC[CH]SC1 + [H] (hydrogen atom)	390.2
C-H	O=Cc1ccccc1C(CB(O)O)C1[CH]SCCC1 + [H] (hydrogen atom)	391.3
C-C	[CH]=O (formyl radical) + OB(O)CC(c1[c]cccc1)C1CCCSC1	395.4
C-H	O=Cc1ccccc1C(CB(O)O)[C]1CCCSC1 + [H] (hydrogen atom)	395.8
C-C	O=Cc1[c]cccc1 + OB(O)C[CH]C1CCCSC1	398.1
C-H	O=Cc1ccccc1C(CB(O)O)C1C[CH]CSC1 + [H] (hydrogen atom)	410.8
C-H	O=Cc1ccccc1C(CB(O)O)C1[CH]CCSC1 + [H] (hydrogen atom)	415.9
C-B	[CH2]C(c1ccccc1C=O)C1CCCSC1 + O[B]O	420.1
O-H	[O]B(O)CC(c1ccccc1C=O)C1CCCSC1 + [H] (hydrogen atom)	463.4
C-H	O=Cc1ccc[c]c1C(CB(O)O)C1CCCSC1 + [H] (hydrogen atom)	466.3
C-H	O=Cc1cc[c]cc1C(CB(O)O)C1CCCSC1 + [H] (hydrogen atom)	470.0
C-H	O=Cc1c[c]ccc1C(CB(O)O)C1CCCSC1 + [H] (hydrogen atom)	472.5
C-H	O=Cc1[c]cccc1C(CB(O)O)C1CCCSC1 + [H] (hydrogen atom)	474.7
B-O	O=Cc1ccccc1C(C[B]O)C1CCCSC1 + [OH] (hydroxyl radical)	611.2

## O=Cc1ccccc1N=Cc1ccsc1

bond	radicals formed	enthalpy of homolysis (kJ/mol)
C-H	O=[C]c1ccccc1N=Cc1ccsc1 + [H] (hydrogen atom)	382.8
C-N	O=Cc1[c]cccc1 + [N]=Cc1ccsc1	390.1
C-C	[CH]=O (formyl radical) + [c]1ccccc1N=Cc1ccsc1	412.0
C-H	O=Cc1ccccc1N=[C]c1ccsc1 + [H] (hydrogen atom)	412.4
C-C	[CH]=Nc1ccccc1C=O + [c]1ccsc1	464.5
C-H	O=Cc1cc[c]cc1N=Cc1ccsc1 + [H] (hydrogen atom)	470.3
C-H	O=Cc1ccc[c]c1N=Cc1ccsc1 + [H] (hydrogen atom)	473.1
C-H	O=Cc1c[c]ccc1N=Cc1ccsc1 + [H] (hydrogen atom)	474.0
C-H	O=Cc1[c]cccc1N=Cc1ccsc1 + [H] (hydrogen atom)	480.3
C-H	O=Cc1ccccc1N=Cc1[c]csc1 + [H] (hydrogen atom)	488.2
C-H	O=Cc1ccccc1N=Cc1c[c]sc1 + [H] (hydrogen atom)	492.9
C-H	O=Cc1ccccc1N=Cc1[c]scc1 + [H] (hydrogen atom)	494.8

## O=Cc1ccnnc1

bond	radicals formed	enthalpy of homolysis (kJ/mol)
C-H	O=[C]c1ccnnc1 + [H] (hydrogen atom)	383.2
C-C	[CH]=O (formyl radical) + [c]1ccnnc1	396.3
C-H	O=Cc1[c]nncc1 + [H] (hydrogen atom)	455.6
C-H	O=Cc1c[c]nnc1 + [H] (hydrogen atom)	457.9
C-H	O=Cc1[c]cnnc1 + [H] (hydrogen atom)	476.2

## O=Cc1ccsn1

bond	radicals formed	enthalpy of homolysis (kJ/mol)
C-H	O=[C]c1ccsn1 + [H] (hydrogen atom)	389.4
C-C	[CH]=O (formyl radical) + [c]1ccsn1	404.5
C-H	O=Cc1c[c]sn1 + [H] (hydrogen atom)	490.9
C-H	O=Cc1[c]csn1 + [H] (hydrogen atom)	494.7